Distorted molecules: computed positions (Å), relaxed positions (Å), forces (eV/Å, ±0.009) and work on the way back, half of force times distance (eV); atoms in the order of the SMILES, hydrogens last

OCC[C@@H](S)Br

Positions:
O1 -1.761 -0.626 0.554
C2 -0.605 -1.238 0.072
C3 0.480 -0.227 0.369
C4 0.234 1.125 -0.278
S5 1.361 2.403 0.277
Br6 0.241 0.944 -2.237
H7 -2.550 -1.251 0.240
H8 -0.380 -2.168 0.602
H9 -0.645 -1.447 -0.999
H10 0.525 -0.062 1.446
H11 1.446 -0.618 0.046
H12 -0.763 1.484 -0.046
H13 2.486 1.738 -0.016

Relaxed positions:
O1 -1.833 -0.684 0.524
C2 -0.605 -1.238 0.072
C3 0.480 -0.227 0.369
C4 0.234 1.125 -0.278
S5 1.361 2.403 0.277
Br6 0.241 0.944 -2.237
H7 -2.550 -1.251 0.240
H8 -0.380 -2.168 0.602
H9 -0.645 -1.447 -0.999
H10 0.525 -0.062 1.446
H11 1.446 -0.618 0.046
H12 -0.763 1.484 -0.046
H13 2.486 1.738 -0.016

Forces:
O1 -3.882 -2.352 -1.072
C2 1.073 0.187 0.021
C3 0.475 -0.145 -0.174
C4 0.032 -0.019 0.009
S5 -0.003 -0.008 -0.011
Br6 -0.001 -0.001 0.004
H7 2.406 2.286 1.211
H8 -0.028 -0.035 0.009
H9 -0.103 0.027 -0.014
H10 -0.022 -0.016 0.003
H11 0.060 0.066 0.018
H12 -0.001 0.013 -0.002
H13 -0.004 -0.003 0.001

Work:
O1 0.224
C2 0.000
C3 0.000
C4 0.000
S5 0.000
Br6 0.000
H7 0.000
H8 0.000
H9 0.000
H10 0.000
H11 0.000
H12 0.000
H13 0.000

Sum of the work: 0.224 eV. Energy above the relaxed shape: 0.244 eV

O=C(Cc1ccncc1)OO[N+](=O)[O-]

Positions:
O1 0.725 1.424 1.970
C2 -0.327 1.208 1.443
C3 -0.769 1.509 0.021
C4 -0.156 0.544 -0.934
C5 1.130 0.323 -1.014
C6 1.573 -0.699 -1.985
N7 0.848 -1.301 -2.782
C8 -0.505 -1.169 -2.645
C9 -0.952 -0.272 -1.649
O10 -1.227 0.366 1.961
O11 -0.850 0.017 3.301
N12 0.138 -1.124 3.239
O13 0.472 -1.368 4.317
O14 0.362 -1.490 2.154
H15 -1.834 1.469 0.027
H16 -0.409 2.523 -0.232
H17 1.861 0.879 -0.474
H18 2.718 -0.795 -2.004
H19 -1.178 -1.755 -3.187
H20 -2.145 -0.157 -1.608

Relaxed positions:
O1 0.733 1.504 1.985
C2 -0.278 1.185 1.447
C3 -0.730 1.515 0.051
C4 -0.176 0.501 -0.922
C5 1.195 0.295 -1.043
C6 1.652 -0.648 -1.953
N7 0.852 -1.379 -2.735
C8 -0.460 -1.175 -2.608
C9 -1.019 -0.259 -1.723
O10 -1.234 0.360 2.026
O11 -0.849 -0.002 3.328
N12 0.145 -1.117 3.239
O13 0.468 -1.444 4.334
O14 0.440 -1.483 2.149
H15 -1.816 1.530 0.004
H16 -0.347 2.509 -0.175
H17 1.896 0.851 -0.433
H18 2.714 -0.827 -2.062
H19 -1.098 -1.774 -3.245
H20 -2.092 -0.145 -1.665

Forces:
O1 -0.088 0.716 -0.226
C2 1.714 -0.313 -0.911
C3 0.907 1.442 0.767
C4 -1.998 0.870 1.751
C5 3.773 -2.046 -1.962
C6 4.594 4.397 4.271
N7 -3.250 -3.262 -3.204
C8 1.590 2.368 2.909
C9 -5.498 -2.116 -3.315
O10 -1.218 -0.746 1.385
O11 -0.548 0.221 -0.313
N12 -1.352 1.801 -1.294
O13 0.927 -0.941 2.182
O14 0.720 -1.076 -1.140
H15 -0.753 0.067 -0.410
H16 -0.347 -0.344 0.257
H17 0.412 0.154 0.369
H18 -1.756 -0.219 -0.321
H19 -0.616 -0.745 -0.975
H20 2.787 -0.225 0.179

Work:
O1 0.027
C2 0.044
C3 0.034
C4 0.012
C5 0.180
C6 0.362
N7 0.045
C8 0.082
C9 0.293
O10 0.052
O11 -0.007
N12 0.002
O13 0.052
O14 0.027
H15 0.000
H16 -0.001
H17 0.013
H18 0.016
H19 0.011
H20 0.067

Sum of the work: 1.310 eV. Energy above the relaxed shape: 1.304 eV

C#C[C@@H]1COOO1

Positions:
C1 0.375 0.437 -2.421
C2 -0.123 0.197 -1.373
C3 -0.490 -0.231 -0.092
C4 0.256 0.446 1.125
O5 0.766 -0.550 1.903
O6 -0.030 -1.461 1.743
O7 -0.180 -1.583 0.156
H8 0.623 0.673 -3.456
H9 -1.624 -0.171 -0.006
H10 -0.398 1.079 1.848
H11 0.956 1.289 0.791

Relaxed positions:
C1 0.253 0.464 -2.479
C2 -0.091 0.136 -1.373
C3 -0.520 -0.225 -0.031
C4 0.236 0.508 1.114
O5 0.868 -0.541 1.826
O6 -0.064 -1.617 1.625
O7 -0.201 -1.599 0.198
H8 0.560 0.739 -3.458
H9 -1.593 -0.075 0.081
H10 -0.467 1.045 1.749
H11 1.020 1.163 0.748

Forces:
C1 0.658 0.853 -3.259
C2 0.595 -0.256 0.465
C3 -2.323 -0.667 3.036
C4 -1.611 6.139 0.188
O5 6.554 4.321 0.166
O6 -5.785 -6.837 -0.858
O7 0.737 -0.698 0.169
H8 -0.058 -0.201 1.040
H9 1.252 0.464 0.224
H10 0.027 -1.180 -1.581
H11 -0.045 -1.941 0.410

Work:
C1 0.066
C2 0.017
C3 0.125
C4 0.205
O5 0.347
O6 0.682
O7 0.001
H8 -0.006
H9 0.051
H10 0.097
H11 0.112

Sum of the work: 1.700 eV. Energy above the relaxed shape: 1.547 eV

O=C(O)C(C(=O)O)C(F)F

Positions:
O1 -1.969 0.308 -0.591
C2 -1.005 -0.502 -0.528
O3 -1.220 -1.674 -1.008
C4 0.244 -0.225 0.144
C5 0.890 0.916 -0.452
O6 1.178 2.010 -0.036
O7 1.240 0.586 -1.778
C8 0.060 0.023 1.585
F9 1.183 0.059 2.303
F10 -0.667 -0.938 2.145
H11 -2.067 -1.803 -1.464
H12 0.889 -1.114 -0.002
H13 1.674 1.389 -2.196
H14 -0.454 1.014 1.704

Relaxed positions:
O1 -1.934 0.360 -0.611
C2 -1.080 -0.480 -0.533
O3 -1.192 -1.721 -1.020
C4 0.256 -0.253 0.148
C5 0.949 0.919 -0.515
O6 1.150 1.982 -0.001
O7 1.299 0.611 -1.774
C8 0.026 0.041 1.618
F9 1.213 0.029 2.262
F10 -0.732 -0.953 2.147
H11 -2.069 -1.785 -1.421
H12 0.875 -1.144 0.057
H13 1.705 1.401 -2.154
H14 -0.466 0.994 1.792

Forces:
O1 2.986 -0.812 0.527
C2 -6.684 3.169 -0.767
O3 1.598 -3.164 -0.732
C4 1.908 -2.339 0.604
C5 2.571 2.703 -3.838
O6 -0.715 -1.135 0.617
O7 0.134 1.141 0.638
C8 -1.520 2.136 1.529
F9 1.086 0.080 -0.370
F10 -0.938 -0.921 0.125
H11 0.197 0.842 0.475
H12 -0.086 0.477 0.115
H13 -0.835 -1.285 0.992
H14 0.298 -0.889 0.085

Work:
O1 0.026
C2 0.287
O3 0.101
C4 0.045
C5 0.201
O6 0.037
O7 0.019
C8 0.070
F9 0.023
F10 0.038
H11 0.018
H12 -0.003
H13 0.000
H14 0.011

Sum of the work: 0.873 eV. Energy above the relaxed shape: 0.869 eV

CN(/C=C\N)Cc1ccc([N+](=O)[O-])cc1

Positions:
C1 -2.772 -0.400 1.817
N2 -1.604 -0.192 0.897
C3 -2.026 -0.262 -0.422
C4 -2.578 0.700 -1.135
N5 -3.006 1.964 -0.464
C6 -0.465 -0.971 1.164
C7 0.782 -0.623 0.496
C8 1.055 0.743 0.140
C9 2.085 1.092 -0.636
C10 3.005 0.122 -0.864
N11 4.327 0.459 -1.570
O12 5.056 -0.355 -1.898
O13 4.441 1.623 -1.925
C14 2.818 -1.212 -0.570
C15 1.624 -1.546 0.096
H16 -3.576 0.238 1.586
H17 -3.080 -1.404 1.854
H18 -2.346 -0.101 2.874
H19 -1.916 -1.212 -0.892
H20 -3.039 0.617 -2.145
H21 -2.919 2.690 -1.134
H22 -2.357 2.120 0.378
H23 -0.298 -0.893 2.325
H24 -0.771 -2.053 1.101
H25 0.252 1.413 0.275
H26 2.357 2.089 -0.839
H27 3.548 -2.013 -0.845
H28 1.474 -2.573 0.350

Relaxed positions:
C1 -2.733 -0.379 1.855
N2 -1.639 -0.142 0.916
C3 -2.055 -0.295 -0.439
C4 -2.652 0.712 -1.084
N5 -2.950 1.935 -0.494
C6 -0.496 -0.981 1.224
C7 0.737 -0.597 0.448
C8 0.973 0.731 0.091
C9 2.131 1.088 -0.584
C10 3.047 0.097 -0.899
N11 4.277 0.467 -1.611
O12 5.063 -0.426 -1.889
O13 4.441 1.648 -1.882
C14 2.842 -1.232 -0.567
C15 1.676 -1.569 0.107
H16 -3.571 0.265 1.598
H17 -3.078 -1.421 1.837
H18 -2.401 -0.140 2.865
H19 -1.898 -1.250 -0.930
H20 -3.000 0.577 -2.098
H21 -2.953 2.715 -1.128
H22 -2.392 2.113 0.329
H23 -0.288 -0.883 2.292
H24 -0.718 -2.045 1.041
H25 0.236 1.478 0.342
H26 2.331 2.109 -0.867
H27 3.577 -1.972 -0.840
H28 1.492 -2.603 0.366

Forces:
C1 3.753 1.393 2.307
N2 -1.996 2.057 0.493
C3 0.332 -1.095 -1.216
C4 -2.212 2.946 0.660
N5 1.984 -2.274 0.932
C6 -0.999 -1.919 4.326
C7 -1.338 3.637 -0.599
C8 -2.517 -1.742 0.405
C9 1.362 0.628 0.685
C10 2.863 -2.014 -1.131
N11 -4.974 4.318 0.492
O12 3.889 -5.371 -0.878
O13 -0.197 1.253 0.469
C14 0.270 -0.632 -0.014
C15 3.038 -2.372 -0.846
H16 -0.744 0.780 -0.519
H17 -0.449 -1.533 -0.051
H18 -1.094 -0.651 -1.780
H19 0.255 -0.761 -0.529
H20 0.787 -0.325 0.930
H21 0.153 0.959 -0.294
H22 -1.260 -0.129 -1.790
H23 -0.124 0.066 -1.808
H24 0.823 0.374 -0.507
H25 -0.583 0.873 0.583
H26 -0.125 0.966 -0.538
H27 -0.650 1.108 0.252
H28 -0.244 -0.534 -0.033

Work:
C1 0.132
N2 0.091
C3 0.024
C4 0.116
N5 0.075
C6 0.155
C7 0.092
C8 0.104
C9 0.048
C10 0.105
N11 0.132
O12 0.200
O13 0.026
C14 0.010
C15 0.102
H16 0.006
H17 0.013
H18 0.051
H19 0.027
H20 0.044
H21 0.009
H22 0.066
H23 0.030
H24 0.039
H25 0.053
H26 0.019
H27 0.014
H28 0.006

Sum of the work: 1.783 eV. Energy above the relaxed shape: 1.789 eV

CC/C(CC(N)=O)=N/C

Positions:
C1 0.715 1.740 1.948
C2 1.201 0.655 1.006
C3 0.115 -0.230 0.453
C4 0.571 -1.226 -0.586
C5 0.604 -0.686 -2.013
N6 -0.164 0.406 -2.255
O7 1.261 -1.231 -2.878
N8 -1.084 -0.076 0.853
C9 -2.202 -0.918 0.347
H10 1.554 2.339 2.299
H11 0.210 1.306 2.808
H12 0.003 2.396 1.453
H13 1.927 0.008 1.507
H14 1.742 1.089 0.159
H15 -0.070 -2.107 -0.603
H16 1.583 -1.565 -0.374
H17 -0.155 0.795 -3.179
H18 -0.656 0.880 -1.520
H19 -2.034 -1.951 0.750
H20 -3.093 -0.552 0.614
H21 -2.101 -1.040 -0.764

Relaxed positions:
C1 0.715 1.740 1.948
C2 1.201 0.655 1.006
C3 0.115 -0.230 0.453
C4 0.571 -1.226 -0.586
C5 0.604 -0.686 -2.013
N6 -0.164 0.406 -2.255
O7 1.261 -1.231 -2.878
N8 -1.084 -0.076 0.853
C9 -2.125 -0.950 0.324
H10 1.554 2.339 2.299
H11 0.210 1.306 2.808
H12 0.003 2.396 1.453
H13 1.927 0.008 1.507
H14 1.742 1.089 0.159
H15 -0.070 -2.107 -0.603
H16 1.583 -1.565 -0.374
H17 -0.155 0.795 -3.179
H18 -0.656 0.880 -1.520
H19 -2.034 -1.951 0.750
H20 -3.093 -0.552 0.614
H21 -2.101 -1.040 -0.764

Forces:
C1 0.008 -0.017 0.006
C2 0.002 0.010 0.054
C3 -0.338 -0.234 -0.117
C4 -0.004 0.001 -0.013
C5 0.027 -0.017 -0.041
N6 -0.005 0.008 0.031
O7 -0.019 0.014 0.016
N8 -0.802 0.184 0.156
C9 5.255 -2.380 -1.724
H10 0.013 0.003 0.005
H11 0.000 0.008 -0.010
H12 -0.006 0.003 -0.005
H13 -0.003 0.008 -0.004
H14 -0.008 -0.006 -0.005
H15 -0.011 -0.009 0.005
H16 -0.003 -0.003 -0.005
H17 0.005 -0.001 -0.026
H18 -0.003 -0.006 0.006
H19 -0.486 0.793 -0.156
H20 -3.142 1.427 1.029
H21 -0.481 0.214 0.801

Work:
C1 0.000
C2 0.000
C3 0.000
C4 0.000
C5 0.000
N6 0.000
O7 0.000
N8 0.000
C9 0.260
H10 0.000
H11 0.000
H12 0.000
H13 0.000
H14 0.000
H15 0.000
H16 0.000
H17 0.000
H18 0.000
H19 0.000
H20 0.000
H21 0.000

Sum of the work: 0.260 eV. Energy above the relaxed shape: 0.245 eV